Calculated bonds broken and formed (isolated molecules, 298.15 K, bond dissociation enthalpies in kJ/mol, ±2 kJ/mol)

CC(=O)C#CCC(C)(C)C + hydrogen sulfide (S) -> CC(C)(C)S + CC#CC(C)=O; broken C-C in CC(=O)C#CCC(C)(C)C 319.8, S-H in hydrogen sulfide (S) 380.5; formed C-S in CC(C)(C)S 305.4, C-H in CC#CC(C)=O 378.0; ΔH 700.3 - 683.4 = 16.9 kJ/mol